## Computed enthalpies of isomers of C5H8N2O3S (gas phase, 298.15 K, ±0.5 kcal/mol)

isomer: relative enthalpy (kcal/mol)
COc1cc(S(C)(=O)=O)[nH]n1: 0.0
CS(=O)(=O)c1cc(CN)no1: 17.8
CSN1C[C@H]([N+](=O)[O-])CC1=O: 28.1
CS[C@H]1CC(=O)N([N+](=O)[O-])C1: 41.8